# Computed electron affinities of radicals (isolated molecules, 298.15 K, from a machine-learned potential, ±0.5 kcal/mol)

{"radical": "[CH2]C(=O)Nc1cc(Br)no1", "anion": "[CH2-]C(=O)Nc1cc(Br)no1", "electron_affinity_kcal_per_mol": 57.4}
{"radical": "CC(=O)[N]c1cc(Br)no1", "anion": "CC(=O)[N-]c1cc(Br)no1", "electron_affinity_kcal_per_mol": 78.8}
{"radical": "[CH2]C(=O)Nc1cc(C(C)=O)on1", "anion": "[CH2-]C(=O)Nc1cc(C(C)=O)on1", "electron_affinity_kcal_per_mol": 53.5}
{"radical": "CC(=O)[N]c1cc(C(C)=O)on1", "anion": "CC(=O)[N-]c1cc(C(C)=O)on1", "electron_affinity_kcal_per_mol": 78.1}
{"radical": "[CH2]C(=O)c1cc(NC(C)=O)no1", "anion": "[CH2-]C(=O)c1cc(NC(C)=O)no1", "electron_affinity_kcal_per_mol": 58.4}
{"radical": "[CH2]C(=O)Nc1cc(Cc2ccccc2)on1", "anion": "[CH2-]C(=O)Nc1cc(Cc2ccccc2)on1", "electron_affinity_kcal_per_mol": 49.2}
{"radical": "CC(=O)[N]c1cc(Cc2ccccc2)on1", "anion": "CC(=O)[N-]c1cc(Cc2ccccc2)on1", "electron_affinity_kcal_per_mol": 71.2}
{"radical": "[CH2]C(=O)Nc1cc(N)no1", "anion": "[CH2-]C(=O)Nc1cc(N)no1", "electron_affinity_kcal_per_mol": 50.0}
{"radical": "CC(=O)[N]c1cc(N)no1", "anion": "CC(=O)[N-]c1cc(N)no1", "electron_affinity_kcal_per_mol": 69.6}
{"radical": "CC(=O)Nc1cc([NH])no1", "anion": "CC(=O)Nc1cc([NH-])no1", "electron_affinity_kcal_per_mol": 49.8}